## Tautomers, computed (gas phase, 298.15 K, ±0.4 kcal/mol)

| tautomer A | tautomer B | ΔH (A to B) (kcal/mol) | ΔG (A to B) (kcal/mol) | B at equilibrium (%) |
| --- | --- | --- | --- | --- |
| C#CC1CCC(=O)O1 | C#CC1CC=C(O)O1 | 24.3 | 23.9 | <1 |
| C=CC1CC(Br)C(=O)O1 | C=CC1CC(Br)=C(O)O1 | 23.7 | 23.2 | <1 |
| C=CC1CC(C(=O)O)C(=O)O1 | C=CC1CC(C(=O)O)=C(O)O1 | 9.8 | 9.8 | <1 |
| C=CC1CC(C(=O)O)C(=O)O1 | C=CC1CC(=C(O)O)C(=O)O1 | 9.9 | 9.8 | <1 |